# Reaction thermochemistry, computed (isolated molecules, 298.15 K, ±0.6 kcal/mol)

{"reaction": "OCC1CC(NCSc2nnns2)CCO1 → O=CC1CC(NCSc2nnns2)CCO1 + [H][H] (hydrogen)", "delta_h_kcal_per_mol": 20.6}
{"reaction": "OCC1CC(NCSc2nnns2)CCO1 + C (methane) → CC1CC(NCSc2nnns2)CCO1 + CO (methanol)", "delta_h_kcal_per_mol": 6.6}
{"reaction": "OCC1CC(NCSc2nnns2)CCO1 + ClCl (chlorine) → OCC1OCCC(NCSc2nnns2)C1Cl + Cl (hydrogen chloride)", "delta_h_kcal_per_mol": -30.6}
{"reaction": "OCC1CC(NCSc2nnns2)CCO1 + OO (hydrogen peroxide) → O=S(CNC1CCOC(CO)C1)c1nnns1 + O (water)", "delta_h_kcal_per_mol": -41.8}
{"reaction": "OCC1CC2CC2C1 + [H][H] (hydrogen) → OCC1CCCCC1 (hydroxymethylcyclohexane)", "delta_h_kcal_per_mol": -38.3}
{"reaction": "OCC1CC2CC2C1 + ClCl (chlorine) → OCC1(Cl)CC2CC2C1 + Cl (hydrogen chloride)", "delta_h_kcal_per_mol": -32.9}
{"reaction": "OCC1CC2CC2C1 + [H][H] (hydrogen) → CC1CCC(CO)C1", "delta_h_kcal_per_mol": -34.5}
{"reaction": "OCC1CC2CC2C1 → C=C1CC2CC2C1 + O (water)", "delta_h_kcal_per_mol": 6.4}
{"reaction": "OCC1CC2CCCC12 + ClCl (chlorine) → OCC1CC2CCC(Cl)C12 + Cl (hydrogen chloride)", "delta_h_kcal_per_mol": -32.2}
{"reaction": "OCC1CC2CCCC12 + C (methane) → CC1CC2CCCC12 + CO (methanol)", "delta_h_kcal_per_mol": 6.0}
{"reaction": "OCC1CC2CCCC12 + [H][H] (hydrogen) → OCCCC1CCCC1", "delta_h_kcal_per_mol": -28.7}
{"reaction": "OCC1CC2CCCC12 → O=CC1CC2CCCC12 + [H][H] (hydrogen)", "delta_h_kcal_per_mol": 16.3}
{"reaction": "OCC1CC2CCNC2N1 + ClCl (chlorine) → OCC1CC2CCNC2(Cl)N1 + Cl (hydrogen chloride)", "delta_h_kcal_per_mol": -33.9}
{"reaction": "OCC1CC2CCNC2N1 + C (methane) → CC1CC2CCNC2N1 + CO (methanol)", "delta_h_kcal_per_mol": 8.6}
{"reaction": "OCC1CC2CCNC2N1 + ClCl (chlorine) → OCC1NC2NCCC2C1Cl + Cl (hydrogen chloride)", "delta_h_kcal_per_mol": -30.2}
{"reaction": "OCC1CC2CCNC2N1 → O=CC1CC2CCNC2N1 + [H][H] (hydrogen)", "delta_h_kcal_per_mol": 20.1}
{"reaction": "OCC1CCCCCC1 + ClCl (chlorine) → OCC1CCCCC(Cl)C1 + Cl (hydrogen chloride)", "delta_h_kcal_per_mol": -32.7}
{"reaction": "OCC1CCCCCC1 → C=C1CCCCCC1 + O (water)", "delta_h_kcal_per_mol": 4.7}
{"reaction": "OCC1CCCCCC1 → O=CC1CCCCCC1 + [H][H] (hydrogen)", "delta_h_kcal_per_mol": 16.1}
{"reaction": "OCC1CCCCCC1 + ClCl (chlorine) → OC(Cl)C1CCCCCC1 + Cl (hydrogen chloride)", "delta_h_kcal_per_mol": -35.3}
{"reaction": "OCC1CCCCc2ncnnc21 + O[N+](=O)[O-] (nitric acid) → O=[N+]([O-])c1nnc2c(n1)CCCCC2CO + O (water)", "delta_h_kcal_per_mol": -22.6}
{"reaction": "OCC1CCCCc2ncnnc21 + ClCl (chlorine) → OC(Cl)C1CCCCc2ncnnc21 + Cl (hydrogen chloride)", "delta_h_kcal_per_mol": -33.3}
{"reaction": "OCC1CCCCc2ncnnc21 → O=CC1CCCCc2ncnnc21 + [H][H] (hydrogen)", "delta_h_kcal_per_mol": 20.4}
{"reaction": "OCC1CCCCc2ncnnc21 + ClCl (chlorine) → OCC1CCCC(Cl)c2ncnnc21 + Cl (hydrogen chloride)", "delta_h_kcal_per_mol": -27.6}
{"reaction": "OCC1CCCN1 + ClCl (chlorine) → OC(Cl)C1CCCN1 + Cl (hydrogen chloride)", "delta_h_kcal_per_mol": -36.2}
{"reaction": "OCC1CCCN1 → C=C1CCCN1 + O (water)", "delta_h_kcal_per_mol": 3.7}
{"reaction": "OCC1CCCN1 + ClCl (chlorine) → OCC1CCC(Cl)N1 + Cl (hydrogen chloride)", "delta_h_kcal_per_mol": -36.8}
{"reaction": "OCC1CCCN1 + C (methane) → CC1CCCN1 + CO (methanol)", "delta_h_kcal_per_mol": 8.1}
{"reaction": "OCC1CCCNC1 + C (methane) → CC1CCCNC1 + CO (methanol)", "delta_h_kcal_per_mol": 4.9}
{"reaction": "OCC1CCCNC1 → C=C1CCCNC1 + O (water)", "delta_h_kcal_per_mol": 6.8}
{"reaction": "OCC1CCCNC1 + ClCl (chlorine) → OC(Cl)C1CCCNC1 + Cl (hydrogen chloride)", "delta_h_kcal_per_mol": -35.3}
{"reaction": "OCC1CCCNC1 + ClCl (chlorine) → OCC1CNCCC1Cl + Cl (hydrogen chloride)", "delta_h_kcal_per_mol": -33.0}
{"reaction": "OCC1CCCNCC1 → C=C1CCCNCC1 + O (water)", "delta_h_kcal_per_mol": 6.2}
{"reaction": "OCC1CCCNCC1 + C (methane) → CC1CCCNCC1 + CO (methanol)", "delta_h_kcal_per_mol": 6.2}
{"reaction": "OCC1CCCNCC1 + ClCl (chlorine) → OCC1CCNC(Cl)CC1 + Cl (hydrogen chloride)", "delta_h_kcal_per_mol": -31.8}
{"reaction": "OCC1CCCNCC1 → O=CC1CCCNCC1 + [H][H] (hydrogen)", "delta_h_kcal_per_mol": 16.6}